Relaxed molecules, computed positions (Å). Atoms in no particular order

26
C13H12O
C -0.249 -0.138 -3.952
C 0.096 -1.862 0.912
H 0.741 -3.400 -2.038
H 0.283 0.764 -1.227
C -0.433 2.884 2.319
H -0.038 2.225 0.270
C 0.334 -2.891 0.009
C 0.069 -0.529 0.493
H -0.326 0.169 2.508
C -0.796 1.929 4.781
O 1.028 0.366 -3.559
C 0.279 -0.255 -0.863
H -0.378 -0.279 -5.017
H -0.063 -2.088 1.958
H -1.303 3.483 2.038
C -0.168 0.518 1.493
H -0.940 1.557 5.764
H -1.088 0.279 -3.411
C -0.634 2.363 3.669
H 0.362 -3.915 0.353
C 0.700 -0.979 -3.213
C 0.547 -2.602 -1.332
C -0.196 1.833 1.268
C 0.510 -1.279 -1.771
H 0.412 3.576 2.329
H 1.250 -1.727 -3.776

SMILES: C#CC/C=C/c1cccc([C@H]2CO2)c1


22
C10H11N
C 1.622 -1.574 -3.132
C 1.147 -1.885 -1.926
H -1.827 -0.540 1.937
H 2.384 -2.173 -3.608
H 1.149 3.304 1.050
H 1.525 -2.747 -1.389
C -0.557 2.602 2.149
H -0.724 3.542 2.656
H -1.931 -1.307 -0.398
C 0.095 -1.113 -1.245
C -1.182 0.306 1.742
C -0.131 0.174 0.838
N 0.142 -1.065 0.218
H -0.211 -0.194 -1.736
C -0.954 -1.774 -0.417
C 0.493 2.467 1.246
H 1.531 1.148 -0.101
H -2.209 1.610 3.094
C 0.710 1.261 0.594
C -1.390 1.517 2.395
H -0.939 -2.850 -0.300
H 1.256 -0.711 -3.673

SMILES: C=C[C@H]1CN1c1ccccc1


15
C6H5NO3
C 1.917 0.805 -0.264
C 0.535 0.277 -0.155
O 2.773 0.575 0.565
H -2.197 0.458 -1.916
C -1.547 0.170 -1.102
O 2.150 1.546 -1.337
O 1.003 -0.851 1.914
C 0.162 -0.522 0.930
H 1.308 1.571 -1.829
C -1.155 -0.987 0.966
N -0.300 0.616 -1.147
H -1.470 -1.608 1.791
H -3.034 -0.980 -0.060
C -2.010 -0.636 -0.059
H 1.864 -0.434 1.704

SMILES: O=C(O)c1ncccc1O